## Tautomers, calculated (isolated molecules, 298.15 K, ±1.9 kJ/mol)

tautomer A: tautomer B; ΔH (A to B) (kJ/mol); ΔG (A to B) (kJ/mol)
CN(C)CC(=O)C=C(N)O: CN(C)CC(=O)CC(N)=O; -13; -15
CN(C)C=C(O)CC(N)=O: CN(C)CC(=O)CC(N)=O; -22; -21
CN(C)CC(=O)CC(=N)O: CN(C)CC(=O)CC(N)=O; -54; -55
CN(C)CC(O)=CC(N)=O: CN(C)CC(=O)CC(N)=O; 6; 5
CN(C)CC(O)=CC1CC1: CN(C)CC(=O)CC1CC1; -25; -26
CN(C)C=C(O)CC1CC1: CN(C)CC(=O)CC1CC1; -24; -23
CN(C)CC(=O)C=C[NH+]=[N-]: CN(C)CC(=O)CC=[N+]=[N-]; -121; -123
CN(C)C=C(O)C=C[NH+]=[N-]: CN(C)CC(=O)CC=[N+]=[N-]; -134; -135
CN(C)CC(O)=CC=[N+]=[N-]: CN(C)CC(=O)CC=[N+]=[N-]; -8; -9
CN(C)C=C(O)CC=[N+]=[N-]: CN(C)CC(=O)CC=[N+]=[N-]; -27; -27
CN(C)C=C(O)CN(C)C: CN(C)CC(=O)CN(C)C; -23; -23
CN(C)CC(O)=CN[N+](=O)[O-]: CN(C)CC(=O)CN[N+](=O)[O-]; -23; -23
CN(C)C=C(O)CN[N+](=O)[O-]: CN(C)CC(=O)CN[N+](=O)[O-]; -26; -24
CN(C)CC(O)=CON=O: CN(C)CC(=O)CON=O; -31; -32
CN(C)C=C(O)CON=O: CN(C)CC(=O)CON=O; -23; -23
CN(C)C=C(O)CS(C)(=O)=O: CN(C)CC(=O)CS(C)(=O)=O; -23; -23
CN(C)CC(O)=CS(C)(=O)=O: CN(C)CC(=O)CS(C)(=O)=O; -16; -19
CN(C)CC(O)=C[N+](=O)[O-]: CN(C)CC(=O)C[N+](=O)[O-]; 0; -4
CN(C)CC(=O)C=[N+]([O-])O: CN(C)CC(=O)C[N+](=O)[O-]; -42; -43
CN(C)CC(O)=C=[N+]([O-])O: CN(C)CC(=O)C[N+](=O)[O-]; -192; -190
CN(C)C=C(O)C=[N+]([O-])O: CN(C)CC(=O)C[N+](=O)[O-]; -47; -47
COC(O)=CC(=O)CC(F)F: COC(=O)CC(=O)CC(F)F; -27; -34
COC(=O)CC(O)=CC(F)F: COC(=O)CC(=O)CC(F)F; -30; -33
COC(=O)C=C(O)CC(F)F: COC(=O)CC(=O)CC(F)F; 12; 7
COC(O)=CC(O)=CC(F)F: COC(=O)CC(=O)CC(F)F; -113; -117
COC(=O)CC(O)=CC(=N)O: COC(=O)CC(=O)CC(N)=O; -67; -70
COC(O)=CC(=O)CC(=N)O: COC(=O)CC(=O)CC(N)=O; -79; -83
COC(=O)C=C(O)CC(N)=O: COC(=O)CC(=O)CC(N)=O; 10; 6
COC(=O)CC(=O)C=CO: COC(=O)CC(=O)CC=O; 14; 10
COC(O)=CC(O)=CC=O: COC(=O)CC(=O)CC=O; -77; -82
COC(=O)CC(O)=CC=O: COC(=O)CC(=O)CC=O; 10; 6
COC(=O)C=C(O)CC=O: COC(=O)CC(=O)CC=O; 8; 5
COC(=O)C=C(O)C=C[NH+]=[N-]: COC(=O)CC(=O)CC=[N+]=[N-]; -108; -113
COC(=O)CC(O)=CC=[N+]=[N-]: COC(=O)CC(=O)CC=[N+]=[N-]; -13; -14
COC(O)=CC(=O)C=C[NH+]=[N-]: COC(=O)CC(=O)CC=[N+]=[N-]; -149; -157
COC(=O)CC(=O)C=C[NH+]=[N-]: COC(=O)CC(=O)CC=[N+]=[N-]; -128; -129